Reaction thermochemistry, computed (gas phase, 298.15 K, machine-learned potential, ±2 kJ/mol):

| reaction | type | heat of reaction (kJ/mol) |
| --- | --- | --- |
| COc1nc(CN)c[nH]1 + ClCl (chlorine) → NCc1c[nH]c(OCCl)n1 + Cl (hydrogen chloride) | chlorination of a saturated carbon | -120.8 |
| COc1nc(CN)c[nH]1 + ClCl (chlorine) → COc1nc(CN)c(Cl)[nH]1 + Cl (hydrogen chloride) | chlorination of the aromatic ring | -110.2 |
| COc1nc(CN)c[nH]1 + C (methane) → CN (methylamine) + COc1nc(C)c[nH]1 | exchange of groups with methane | 19.1 |
| COc1nc(CN)c[nH]1 + ClCl (chlorine) → COc1nc(C(N)Cl)c[nH]1 + Cl (hydrogen chloride) | chlorination of a saturated carbon | -144.9 |
| NC(=O)C(Cl)Cl + C (methane) → CC(Cl)Cl + NC=O (formamide) | exchange of groups with methane | 9.9 |
| NC(=O)C(Cl)Cl + O (water) → N (ammonia) + O=C(O)C(Cl)Cl | hydrolysis of the C(=O)-N bond | 19.7 |
| NC(=O)C(Cl)Cl + ClCl (chlorine) → NC(=O)C(Cl)(Cl)Cl + Cl (hydrogen chloride) | chlorination of a saturated carbon | -86.4 |
| NC(=O)C(Cl)Cl + O (water) → NC(=O)C(O)Cl + Cl (hydrogen chloride) | exchange of chlorine for hydroxyl | -21.3 |